## Computed conformers (isolated molecules, atoms numbered as in the SMILES, hydrogens last, machine-learned potential, ±0.1 kcal/mol)

### NCc1cnc(Cl)c(O)c1/C=C\[C@H]1CCCN1

conformer	shape	ΔE (kcal/mol)
1	H18-N1-C2-C3 63°; N1-C2-C3-C4 -103°; C6-C8-O9-H23 142°; C8-C10-C11-C12 63°; C11-C12-C13-C14 149°; hydrogen bond O9-H···N17 1.74 Å	0.00
2	H18-N1-C2-C3 -67°; N1-C2-C3-C4 101°; C6-C8-O9-H23 -141°; C8-C10-C11-C12 -66°; C11-C12-C13-C14 -45°; hydrogen bond O9-H···N17 1.68 Å	0.10
3	H18-N1-C2-C3 69°; N1-C2-C3-C4 4°; C6-C8-O9-H23 145°; C8-C10-C11-C12 60°; C11-C12-C13-C14 149°; hydrogen bond O9-H···N17 1.75 Å	0.67
4	H18-N1-C2-C3 -71°; N1-C2-C3-C4 -11°; C6-C8-O9-H23 -3°; C8-C10-C11-C12 58°; C11-C12-C13-C14 125°	1.35
5	H18-N1-C2-C3 178°; N1-C2-C3-C4 -56°; C6-C8-O9-H23 -2°; C8-C10-C11-C12 123°; C11-C12-C13-C14 -135°; hydrogen bond N1-H···N17 2.26 Å	2.76

### CC(C)(c1ccc(C(=O)O)cc1B(O)O)[Si](C)(C)C

conformer	shape	ΔE (kcal/mol)
1	C1-C2-C4-C5 -162°; C6-C7-C8-O9 -180°; C7-C8-O10-H28 180°; C11-C12-B13-O14 -92°; C12-B13-O14-H30 -5°	0.00
2	C1-C2-C4-C5 -163°; C6-C7-C8-O9 180°; C7-C8-O10-H28 -180°; C11-C12-B13-O14 75°; C12-B13-O14-H30 5°	0.27
3	C1-C2-C4-C5 -124°; C6-C7-C8-O9 1°; C7-C8-O10-H28 -180°; C11-C12-B13-O14 -53°; C12-B13-O14-H30 -6°	3.47
4	C1-C2-C4-C5 -44°; C6-C7-C8-O9 0°; C7-C8-O10-H28 -180°; C11-C12-B13-O14 78°; C12-B13-O14-H30 -174°	4.10
5	C1-C2-C4-C5 162°; C6-C7-C8-O9 9°; C7-C8-O10-H28 3°; C11-C12-B13-O14 -79°; C12-B13-O14-H30 -7°	6.37

### CC1(CCl)OCCO1

conformer	shape	ΔE (kcal/mol)
1	C1-C2-C3-Cl4 176°	0.00
2	C1-C2-C3-Cl4 57°	0.16

### CC#CC[C@H](F)C(N)=O

conformer	shape	ΔE (kcal/mol)
1	C3-C4-C5-F6 62°; C4-C5-C7-N8 119°; C5-C7-N8-H16 -6°	0.00
2	C3-C4-C5-F6 -64°; C4-C5-C7-N8 122°; C5-C7-N8-H16 178°	0.15
3	C3-C4-C5-F6 -173°; C4-C5-C7-N8 96°; C5-C7-N8-H16 16°	2.10
4	C3-C4-C5-F6 -166°; C4-C5-C7-N8 -72°; C5-C7-N8-H16 20°	3.78